# Enthalpies of isomers, computed (gas phase, 298.15 K)

## C12H22N4O2 (±0.3 kcal/mol)

isomer	ΔH relative to the lowest isomer listed (kcal/mol)
N[C@@H]1C[C@@H](/N=N/[C@H]2CCOC2)C[C@H]2COCN[C@H]21	4.3
N[C@@H]1C[C@@H](/N=N/[C@@H]2CCOC2)C[C@@H]2COCN[C@H]21	0.0

## C10H12N2O (±0.6 kcal/mol)

isomer	ΔH relative to the lowest isomer listed (kcal/mol)
CC(C)c1ccc(C#N)c(NO)c1	60.9
c1cc2c(nn1)[C@@H]1CCOC[C@@H]1C2	54.0
O=C(NC1CCC1)c1ccncc1	37.9
O=C(N[C@@H]1CCN1)c1ccccc1	36.9
NC(=O)c1ccc2c(n1)CCCC2	0.0

## C12H20N2O (±0.2 kcal/mol)

isomer	ΔH relative to the lowest isomer listed (kcal/mol)
C#C[C@@H]1C[C@H](/C=N/O)C[C@@H]1N(C)CCC	1.1
C#C[C@@H]1C[C@@H](/C=N\O)C[C@H]1N(C)CCC	0.9
C#C[C@@H]1C[C@H](/C=N/O)C[C@H]1N(C)CCC	0.5
C#C[C@@H]1C[C@@H](/C=N/O)C[C@H]1N(C)CCC	0.0

## C11H18 (±0.2 kcal/mol)

isomer	ΔH relative to the lowest isomer listed (kcal/mol)
C1C[C@@H]2CCC[C@H]2[C@@H]2C[C@H]2C1	13.8
C1C[C@@H]2CCC[C@@H]2[C@H]2C[C@@H]2C1	10.5
C1C[C@@H]2CCC[C@@H]2[C@H]2C[C@H]2C1	1.9
C1C[C@@H]2CCC[C@H]2[C@@H]2C[C@@H]2C1	0.0

## C5H4F3NOS (±0.5 kcal/mol)

isomer	ΔH relative to the lowest isomer listed (kcal/mol)
COc1nc(C(F)(F)F)cs1	1.0
Cc1cc(OC(F)(F)F)sn1	0.0

## C6H7NOS (±0.19 kcal/mol)

isomer	ΔH relative to the lowest isomer listed (kcal/mol)
O[C@@H]1N[C@H]1c1cccs1	1.3
O[C@@H]1N[C@@H]1c1cccs1	0.0

## C14H20O2 (±0.3 kcal/mol)

isomer	ΔH relative to the lowest isomer listed (kcal/mol)
COc1ccc(/C=C\[C@@H](O)C(C)(C)C)cc1	2.7
COc1ccc(/C=C/[C@@H](O)C(C)(C)C)cc1	0.0

## C6H12O4S (±0.2 kcal/mol)

isomer	ΔH relative to the lowest isomer listed (kcal/mol)
CSC[C@@H](O)[C@@H](O)OC(C)=O	0.6
CSC[C@@H](O)[C@H](O)OC(C)=O	0.0